**Isomers, calculated (isolated molecules, 298.15 K)**

C10H11N3O4S2 (±3 kJ/mol)

isomer: ΔH relative to the lowest isomer listed (kJ/mol)
CS(=O)(=O)c1nccc(CCO)c1Oc1cnns1: 0.0
CSc1noc(S(=O)(=O)c2cncc(CCO)c2)n1: 17.4
CC(=O)[C@H]1Nc2snc([N+](=O)[O-])c2C[C@H]1SCC=O: 84.0
O=C(Oc1cnc([N+](=O)[O-])s1)N1CC[C@H]2SC[C@H]2C1: 96.6

C5H8O3S (±0.8 kJ/mol)

O=C(/C=C/CO)OCS: 0.0
O=C(/C=C\CO)OCS: 3.4

C9H12O (±0.8 kJ/mol)

C1=C([C@H]2CO2)[C@@H]2CC[C@H]1C2: 0.0
C1=C([C@H]2CO2)[C@H]2CC[C@@H]1C2: 0.3

C11H16OS (±1 kJ/mol)

CC(C)(C)C/C(O)=C/c1cccs1: 0.0
CC(C)(C)C/C(O)=C\c1cccs1: 11.3

C8H14N2O2 (±0.9 kJ/mol)

O=C[C@]12CC[C@H]1CCN[C@H]2NO: 0.0
O=C[C@]12CC[C@H]1CCN[C@@H]2NO: 4.5
O=C[C@]12CC[C@@H]1CCN[C@@H]2NO: 41.2
O=C[C@]12CC[C@@H]1CCN[C@H]2NO: 44.5

C11H11N3 (±1 kJ/mol)

C=C[C@H](N/C=C\C#N)c1ccncc1: 0.0
C=C[C@H](N/C=C/C#N)c1ccncc1: 3.6

C8H13NO (±0.8 kJ/mol)

C=C[C@H](N/C=C/C)[C@H]1CO1: 0.0
C=C[C@H](N/C=C\C)[C@@H]1CO1: 2.2
C=C[C@H](N/C=C/C)[C@@H]1CO1: 3.3
C=C[C@H](N/C=C\C)[C@H]1CO1: 4.1

C15H20FN3O4 (±4 kJ/mol)

C=C(CO)c1ccc(F)c(CCN2CC[C@H]([N+](=O)[O-])OC2)c1N: 0.0
CC[C@H]1CC[C@]23CN[C@H]2O[C@H](C[C@]2(F)COc4nnoc42)[C@H]3O1: 35.0